Geometry (computed, isolated molecules, Å, at the energy minimum):

27
C10H16O
H -0.2433 1.7717 0.3511
H -4.0983 -0.7437 0.3950
C 3.1080 -0.2573 0.5084
C -1.6845 0.2157 -0.1707
H -1.7247 -0.6258 -0.8679
H 0.8230 1.9327 -1.8929
C 3.1368 -1.7502 0.4556
C -3.5861 0.1128 0.8307
C -2.9981 1.0282 -0.2655
H -1.9220 -1.2719 1.5312
H 3.9830 0.2048 0.9499
H -4.2264 0.5654 1.5837
H -2.8442 2.0402 0.1107
H 2.2163 -2.1521 0.0285
C 2.1359 0.5344 0.0394
C 0.2778 1.0310 -1.6549
H 0.7159 -0.9332 -0.7445
H 3.2418 -2.1626 1.4582
H 2.2687 1.6080 0.1366
H -3.5030 1.0782 -1.2278
O 4.2724 -2.2276 -0.2618
C -0.3778 0.9255 -0.3137
C -2.1395 -0.2486 1.2326
H -1.7634 0.4336 1.9961
H 4.2730 -1.7936 -1.1173
C 0.8741 0.1259 -0.5984
H -0.2152 0.5585 -2.4921
SMILES: OC/C=C\[C@@H]1C[C@H]1C1CCC1